**Reaction enthalpies from bond strengths (calculated, gas phase, 298.15 K, bond dissociation enthalpies in kcal/mol, from a machine-learned potential, ±0.5 kcal/mol)**

CC(=O)ONCCC(=O)O + ClCl (chlorine) → Cl (hydrogen chloride) + O=C(O)CCNOC(=O)CCl: ΔH -22.9 kcal/mol
  broken: H-C in CC(=O)ONCCC(=O)O 98.5, Cl-Cl in ClCl (chlorine) 57.8
  formed: H-Cl in Cl (hydrogen chloride) 103.0, C-Cl in O=C(O)CCNOC(=O)CCl 76.2

CC(=O)ONCCCO + [H][H] (hydrogen) → OCCCNO + CC=O (acetaldehyde): ΔH 8.1 kcal/mol
  broken: O-C in CC(=O)ONCCCO 69.0, H-H in [H][H] (hydrogen) 104.1
  formed: O-H in OCCCNO 75.9, C-H in CC=O (acetaldehyde) 89.1